## Calculated conformers of C[C@@H]1CCN(Cl)C1 (gas phase, atoms numbered as in the SMILES, hydrogens last, from a machine-learned potential, ±0.1 kcal/mol)

conformer	shape	ΔE (kcal/mol)
1	differs in other angles	0.00
2	differs in other angles	0.50
3	differs in other angles	1.01